**Calculated enthalpies of isomers (gas phase, 298.15 K)**

C12H20N4O2 (±0.012 eV)

isomer,relative enthalpy (eV)
C[C@H]1CCC[C@H](NO)[C@@H]1[C@H](NO)c1cnccn1,0.200
C[C@H]1CCC[C@H](NO)[C@H]1[C@@H](NO)c1cnccn1,0.153
C[C@H]1CCC[C@@H](NO)[C@H]1[C@H](NO)c1cnccn1,0.069
C[C@H]1CCC[C@H](NO)[C@@H]1[C@@H](NO)c1cnccn1,0.000

C13H18N4O5S2 (±0.04 eV)

isomer,relative enthalpy (eV)
O=C(OC1CCC1)c1cc(S(=O)(=O)[C@H]2CCNCS2)nn1/C=N\O,4.270
CN[C@]12[C@H](C(=O)O)CC[C@@]1(S(N)(=O)=O)[C@]2(/N=N/c1cccs1)OC,3.284
CN[C@]1(S(N)(=O)=O)CC[C@H](C(N)=O)[C@H](C(=O)Oc2ccccn2)S1,0.000

C12H21BN4O4S (±0.04 eV)

isomer,relative enthalpy (eV)
CC[C@]1(N(B(O)O)S(=O)(=O)c2ccccc2)CNC[C@H]1NN,0.635
C[C@](CCO)(B(O)O)c1cnnn1C(=O)N[C@H]1CCCSC1,0.000

C8H10O3 (±0.02 eV)

isomer,relative enthalpy (eV)
CC(=O)/C=C/[C@H](C=O)[C@@H]1CO1,1.871
COC(=O)/C=C/C=C/[C@H]1CO1,1.674
CC(=O)O/C=C\C=C\[C@H]1CO1,1.621
C=C/C=C/[C@H](C=O)C(=O)OC,0.955
C=C/C=C/[C@H](C=O)OC(C)=O,0.778
C=CC[C@H](C=O)/C=C\C(=O)O,0.570
COC(=O)/C=C/C=C/C(C)=O,0.394
CC(=O)C/C=C/C=C/C(=O)O,0.000